Computed effects of one substituent (gas phase, 298.15 K, machine-learned potential, ±2 kJ/mol):

**Bond dissociation enthalpy**

| substituent | molecule | product | bond dissociation enthalpy (kJ/mol) |
| --- | --- | --- | --- |
| 4-methoxyphenyl | COc1ccc(CC(=O)CC(O)[SiH3])cc1 | COc1ccc(CC(=O)C[C](O)[SiH3])cc1 + [H] | 363 |
| methylthio | CSCC(=O)CC(O)[SiH3] | CSCC(=O)C[C](O)[SiH3] + [H] | 364 |
| H | CC(=O)CC(O)[SiH3] | CC(=O)C[C](O)[SiH3] + [H] | 368 |
| cyanomethyl | N#CCCC(=O)CC(O)[SiH3] | N#CCCC(=O)C[C](O)[SiH3] + [H] | 369 |
| difluoromethyl | O=C(CC(F)F)CC(O)[SiH3] | O=C(C[C](O)[SiH3])CC(F)F + [H] | 376 |
| acetoxy | CC(=O)OCC(=O)CC(O)[SiH3] | CC(=O)OCC(=O)C[C](O)[SiH3] + [H] | 376 |

| substituent | molecule | product | bond dissociation enthalpy (kJ/mol) |
| --- | --- | --- | --- |
| vinyl | C=CC(O)CS(C)(=O)=O | C=C[CH]O + [CH2]S(C)(=O)=O | 316 |
| 4-fluorophenyl | CS(=O)(=O)CC(O)c1ccc(F)cc1 | [CH2]S(C)(=O)=O + O[CH]c1ccc(F)cc1 | 334 |
| cyano | CS(=O)(=O)CC(O)C#N | [CH2]S(C)(=O)=O + N#C[CH]O | 340 |
| trimethylsilyl | C[Si](C)(C)C(O)CS(C)(=O)=O | C[Si](C)(C)[CH]O + [CH2]S(C)(=O)=O | 364 |
| chloromethyl | CS(=O)(=O)CC(O)CCl | [CH2]S(C)(=O)=O + O[CH]CCl | 376 |
| trifluoromethyl | CS(=O)(=O)CC(O)C(F)(F)F | [CH2]S(C)(=O)=O + O[CH]C(F)(F)F | 377 |
| methoxymethyl | COCC(O)CS(C)(=O)=O | COC[CH]O + [CH2]S(C)(=O)=O | 381 |
| H | CS(=O)(=O)CCO | [CH2]S(C)(=O)=O + [CH2]O | 382 |
| bromo | CS(=O)(=O)CC(O)Br | [CH2]S(C)(=O)=O + O[CH]Br | 383 |
| benzyl | CS(=O)(=O)CC(O)Cc1ccccc1 | [CH2]S(C)(=O)=O + O[CH]Cc1ccccc1 | 386 |
| cyanomethyl | CS(=O)(=O)CC(O)CC#N | [CH2]S(C)(=O)=O + N#CC[CH]O | 387 |
| trifluoromethoxy | CS(=O)(=O)CC(O)OC(F)(F)F | [CH2]S(C)(=O)=O + O[CH]OC(F)(F)F | 396 |

**Deprotonation enthalpy**

| substituent | molecule | product | deprotonation enthalpy (kJ/mol) |
| --- | --- | --- | --- |
| hydroxymethyl | NC(C(=O)NCCO)c1ccccc1 | [NH-]C(C(=O)NCCO)c1ccccc1 | 1525 |
| carboxy | NC(C(=O)NCC(=O)O)c1ccccc1 | [NH-]C(C(=O)NCC(=O)O)c1ccccc1 | 1525 |
| carbamoyl | NC(=O)CNC(=O)C(N)c1ccccc1 | [NH-]C(C(=O)NCC(N)=O)c1ccccc1 | 1533 |
| acetyl | CC(=O)CNC(=O)C(N)c1ccccc1 | CC(=O)CNC(=O)C([NH-])c1ccccc1 | 1539 |
| trifluoromethyl | NC(C(=O)NCC(F)(F)F)c1ccccc1 | [NH-]C(C(=O)NCC(F)(F)F)c1ccccc1 | 1540 |
| fluoro | NC(C(=O)NCF)c1ccccc1 | [NH-]C(C(=O)NCF)c1ccccc1 | 1541 |
| formyl | NC(C(=O)NCC=O)c1ccccc1 | [NH-]C(C(=O)NCC=O)c1ccccc1 | 1545 |
| methylthio | CSCNC(=O)C(N)c1ccccc1 | CSCNC(=O)C([NH-])c1ccccc1 | 1546 |
| hydroxy | NC(C(=O)NCO)c1ccccc1 | [NH-]C(C(=O)NCO)c1ccccc1 | 1550 |
| methoxy | COCNC(=O)C(N)c1ccccc1 | COCNC(=O)C([NH-])c1ccccc1 | 1551 |
| acetoxy | CC(=O)OCNC(=O)C(N)c1ccccc1 | CC(=O)OCNC(=O)C([NH-])c1ccccc1 | 1555 |
| amino | NCNC(=O)C(N)c1ccccc1 | [NH-]C(C(=O)NCN)c1ccccc1 | 1555 |
| ethynyl | C#CCNC(=O)C(N)c1ccccc1 | C#CCNC(=O)C([NH-])c1ccccc1 | 1555 |
| dimethylamino | CN(C)CNC(=O)C(N)c1ccccc1 | CN(C)CNC(=O)C([NH-])c1ccccc1 | 1555 |
| methoxycarbonyl | COC(=O)CNC(=O)C(N)c1ccccc1 | COC(=O)CNC(=O)C([NH-])c1ccccc1 | 1557 |
| phenyl | NC(C(=O)NCc1ccccc1)c1ccccc1 | [NH-]C(C(=O)NCc1ccccc1)c1ccccc1 | 1557 |
| vinyl | C=CCNC(=O)C(N)c1ccccc1 | C=CCNC(=O)C([NH-])c1ccccc1 | 1558 |
| isopropyl | CC(C)CNC(=O)C(N)c1ccccc1 | CC(C)CNC(=O)C([NH-])c1ccccc1 | 1559 |
| ethyl | CCCNC(=O)C(N)c1ccccc1 | CCCNC(=O)C([NH-])c1ccccc1 | 1560 |
| tert-butyl | CC(C)(C)CNC(=O)C(N)c1ccccc1 | CC(C)(C)CNC(=O)C([NH-])c1ccccc1 | 1561 |
| aminomethyl | NCCNC(=O)C(N)c1ccccc1 | [NH-]C(C(=O)NCCN)c1ccccc1 | 1562 |
| cyclopropyl | NC(C(=O)NCC1CC1)c1ccccc1 | [NH-]C(C(=O)NCC1CC1)c1ccccc1 | 1564 |
| H | CNC(=O)C(N)c1ccccc1 | CNC(=O)C([NH-])c1ccccc1 | 1565 |
| methyl | CCNC(=O)C(N)c1ccccc1 | CCNC(=O)C([NH-])c1ccccc1 | 1566 |